# Enthalpies of homolysis of C=CCOC(N)C=C (computed, isolated molecules, 298.15 K, from a machine-learned potential, ±0.5 kcal/mol)

bond  radicals formed         enthalpy of homolysis (kcal/mol)
C-O   C=CC[O] + C=C[CH]N      69.9
C-O   [CH2]C=C + C=CC(N)[O]   71.0
C-N   C=C[CH]OCC=C + [NH2]    73.2
C-H   C=C[CH]OC(N)C=C + [H]   79.9
C-H   C=CCO[C](N)C=C + [H]    80.9
C-C   C=CCO[CH]N + [CH]=C     96.6
C-C   [CH]=C + [CH2]OC(N)C=C  96.8
N-H   C=CCOC([NH])C=C + [H]   103.2
C-H   C=[C]COC(N)C=C + [H]    109.0
C-H   C=[C]C(N)OCC=C + [H]    110.0
C-H   [CH]=CCOC(N)C=C + [H]   111.5
C-H   [CH]=CC(N)OCC=C + [H]   111.5